Isomers (computed, isolated molecules, 298.15 K)

**C4H7ClOS (±0.7 kJ/mol)**

isomer: relative enthalpy (kJ/mol)
C=C[C@H](Cl)[S@](C)=O: 0.0
C=C[C@H](Cl)[S@@](C)=O: 2.1

**C12H15NO (±1 kJ/mol)**

C=C(C)CO/C=C\c1ccc(N)cc1: 0.0
C=C(C)CO/C=C/c1ccc(N)cc1: 2.7

**C11H14O (±0.9 kJ/mol)**

CC(C)/C=C/C=C/c1ccco1: 0.0
CC(C)/C=C\C=C\c1ccco1: 4.8
CC(C)/C=C/C=C\c1ccco1: 7.3
CC(C)/C=C\C=C/c1ccco1: 14.1

**C8H13Cl (±0.8 kJ/mol)**

C/C(=C\CCl)C1CCC1: 0.0
C/C(=C/CCl)C1CCC1: 4.5

**C6H10O2SSi (±1.9 kJ/mol)**

OCCO[SiH2]c1cccs1: 0.0
COCO[SiH2]c1cccs1: 20.6
OC[SiH2]OCc1cccs1: 42.6
CSCO[SiH2]c1ccco1: 58.9
OC(O)([SiH3])Cc1cccs1: 113.4
C=C[C@H]([SiH3])S/C=C/C(=O)O: 144.8

**C13H13N3O3S (±4 kJ/mol)**

OCCn1cnc2cc(OCSc3cocn3)ccc21: 0.0
COC(=O)Sc1cc(/C=N/O)cc2cccc(NN)c12: 105.1
C#C[C@H](Sc1c(C(C)C)cc(N)c(C#N)c1O)[N+](=O)[O-]: 309.1

**C10H12N2O (±1 kJ/mol)**

N[C@H]1C(=O)N[C@@H]1Cc1ccccc1: 0.0
N[C@H]1C(=O)N[C@H]1Cc1ccccc1: 1.5

**C10H8ClNO2 (±3 kJ/mol)**

CC(=O)Oc1cc2cccc(Cl)c2[nH]1: 0.0
NC(=O)CC(=C=O)c1ccc(Cl)cc1: 58.9
C#CN[C@H](C(=O)O)c1ccc(Cl)cc1: 193.1
COc1ccc(-c2cc(Cl)on2)cc1: 227.9
O=[N+]([O-])c1ccc(C#CCCCl)cc1: 440.6